Conformers of O=C[C@@H]1C[C@@H](F)CC[C@@H](/C=C/N2C[C@@H](F)C[C@H](CO)C2)C1 (computed, isolated molecules, atoms numbered as in the SMILES, hydrogens last, ±0.4 kJ/mol):

| conformer | shape | ΔE (kJ/mol) |
| --- | --- | --- |
| 1 | O1-C2-C3-C4 138°; C8-C9-C10-C11 16°; C10-C11-N12-C13 7°; C16-C17-C18-O19 -62°; C17-C18-O19-H42 -42° | 0.0 |
| 2 | O1-C2-C3-C4 137°; C8-C9-C10-C11 -122°; C10-C11-N12-C13 -6°; C16-C17-C18-O19 59°; C17-C18-O19-H42 64° | 2.2 |
| 3 | O1-C2-C3-C4 138°; C8-C9-C10-C11 -113°; C10-C11-N12-C13 9°; C16-C17-C18-O19 175°; C17-C18-O19-H42 89° | 3.8 |
| 4 | O1-C2-C3-C4 137°; C8-C9-C10-C11 -116°; C10-C11-N12-C13 6°; C16-C17-C18-O19 55°; C17-C18-O19-H42 65° | 4.3 |
| 5 | O1-C2-C3-C4 8°; C8-C9-C10-C11 -124°; C10-C11-N12-C13 -6°; C16-C17-C18-O19 59°; C17-C18-O19-H42 65° | 7.7 |